Computed positions (bohr), relaxed molecules. Atoms in no particular order

Positions:
H1 -0.095 6.657 -0.430
C2 -0.930 4.785 -0.218
C3 -0.993 -4.176 2.843
C4 0.204 -1.960 2.901
N5 -2.675 -4.822 0.851
C6 -1.013 -1.203 -1.338
H7 4.602 4.473 -1.579
H8 -0.728 -0.136 -3.046
H9 1.409 -1.431 4.456
H10 -0.785 -5.531 4.348
H11 -2.914 -4.206 -3.126
H12 -2.740 -6.698 0.531
H13 -1.584 4.142 -2.063
H14 2.793 2.250 -3.299
C15 3.683 2.630 -1.480
C16 -2.206 -3.425 -1.381
H17 5.130 1.211 -1.127
P18 1.437 2.676 1.167
N19 -0.054 -0.166 0.935
H20 -2.540 4.929 1.054

Bonds of each atom but hydrogen, with their lengths:
C2: H1 2.061, H13 2.060, P18 3.460, H20 2.057
C3: C4 2.519, N5 2.686, H10 2.036
C4: C3 2.519, H9 2.037, N19 2.674
N5: C3 2.686, H12 1.904, C16 2.675
C6: H8 2.034, C16 2.522, N19 2.676
C15: H7 2.062, H14 2.060, H17 2.057, P18 3.472
C16: N5 2.675, C6 2.522, H11 2.039
P18: C2 3.460, C15 3.472, N19 3.218
N19: C4 2.674, C6 2.676, P18 3.218

Double bonds: C3=C4, C6=C16

SMILES: CP(C)N1C=CNC=C1

Atoms in the order of the SMILES: C2, P18, C15, N19, C6, C16, N5, C3, C4

Positions:
C1 5.193 -0.898 -4.202
C2 -4.780 1.280 3.286
C3 2.122 -0.947 -0.830
N4 -6.969 0.544 4.404
Cl5 -2.044 -3.975 -1.077
H6 -8.346 -0.296 3.414
H7 1.252 -1.706 -4.717
C8 -4.779 1.157 0.421
H9 7.970 0.415 1.415
C10 4.028 -0.358 0.885
C11 2.720 -1.213 -3.382
C12 -2.120 1.159 -0.655
H13 -5.822 -0.504 -0.212
C14 7.091 -0.306 -2.479
C15 6.505 -0.037 0.064
H16 5.642 -1.117 -6.182
H17 -2.192 1.269 -2.713
H18 -7.049 0.533 6.298
H19 -1.107 2.819 0.032
O20 -2.982 2.048 4.500
H21 -0.560 -1.334 2.143
H22 -5.804 2.815 -0.258
H23 3.566 -0.143 2.866
C24 -0.554 -1.133 0.099
H25 9.015 -0.067 -3.120

Bonds of each atom but hydrogen, with their lengths:
C1: C11 2.624, C14 2.631, H16 2.042
C2: N4 2.566, C8 2.868, O20 2.301
C3: C10 2.631, C11 2.635, C24 2.839
N4: C2 2.566, H6 1.893, H18 1.896
Cl5: C24 3.418
C8: C2 2.868, C12 2.868, H13 2.061, H22 2.064
C10: C3 2.631, C15 2.629, H23 2.045
C11: C1 2.624, C3 2.635, H7 2.045
C12: C8 2.868, H17 2.062, H19 2.062, C24 2.876
C14: C1 2.631, C15 2.623, H25 2.042
C15: H9 2.043, C10 2.629, C14 2.623
O20: C2 2.301
C24: C3 2.839, Cl5 3.418, C12 2.876, H21 2.054

Double bond: C2=O20
Aromatic bonds: C1:C11, C1:C14, C3:C10, C3:C11, C10:C15, C14:C15

C24 [C@@H]: H21, Cl5, C3 clockwise seen from C12

SMILES: NC(=O)CC[C@@H](Cl)c1ccccc1

Atoms in the order of the SMILES: N4, C2, O20, C8, C12, C24, Cl5, C3, C10, C15, C14, C1, C11